## Conformers of O=S(=O)(Nc1ccsc1)c1ccc(CCO)cc1 (calculated, isolated molecules, atoms numbered as in the SMILES, hydrogens last, ±0.1 kcal/mol)

{"conformer": "1", "shape": "O1-S2-N4-C5 -166°; S2-N4-C5-C6 -66°; O1-S2-C10-C11 -158°; C12-C13-C14-C15 -89°; C13-C14-C15-O16 63°", "relative_energy_kcal_per_mol": 0.00}
{"conformer": "2", "shape": "O1-S2-N4-C5 -63°; S2-N4-C5-C6 -115°; O1-S2-C10-C11 -165°; C12-C13-C14-C15 -97°; C13-C14-C15-O16 61°", "relative_energy_kcal_per_mol": 0.34}
{"conformer": "3", "shape": "O1-S2-N4-C5 -59°; S2-N4-C5-C6 -114°; O1-S2-C10-C11 26°; C12-C13-C14-C15 -85°; C13-C14-C15-O16 -64°", "relative_energy_kcal_per_mol": 0.41}
{"conformer": "4", "shape": "O1-S2-N4-C5 -57°; S2-N4-C5-C6 66°; O1-S2-C10-C11 -156°; C12-C13-C14-C15 87°; C13-C14-C15-O16 179°", "relative_energy_kcal_per_mol": 1.05}